Electron affinities of radicals, calculated (isolated molecules, 298.15 K, ±1.9 kJ/mol)

radical	anion	electron affinity (kJ/mol)
N#Cc1cnncc1Oc1cnoc1C(=O)[N]c1ncno1	N#Cc1cnncc1Oc1cnoc1C(=O)[N-]c1ncno1	430
[NH]NC1CNC(N)N1	[NH-]NC1CNC(N)N1	68
N[N]C1CNC(N)N1	N[N-]C1CNC(N)N1	44
NNC1C[N]C(N)N1	NNC1C[N-]C(N)N1	124
[NH]C1NCC(NN)N1	[NH-]C1NCC(NN)N1	149
NNC1CNC(N)[N]1	NNC1CNC(N)[N-]1	151
CC(C[NH])CCC(F)(F)F	CC(C[NH-])CCC(F)(F)F	111